Tautomers, calculated (gas phase, 298.15 K, ±0.3 to 0.7 kcal/mol):

tautomer A,tautomer B,ΔH (A to B) (kcal/mol),ΔG (A to B) (kcal/mol)
Cc1ccc(C=CC(O)C(=N)O)cc1,Cc1ccc(C=CC(O)C(N)=O)cc1,-13.9,-14.2
Cc1ccc(C=CC(=O)C(N)O)cc1,Cc1ccc(C=CC(O)C(N)=O)cc1,-11.3,-11.3
Cc1ccc(C=CC(O)=C(N)O)cc1,Cc1ccc(C=CC(O)C(N)=O)cc1,-18.6,-18.4
C=C(O)NCC=CC(=O)Cc1ccccc1,CC(=O)NCC=CC(=O)Cc1ccccc1,-26.1,-25.9
CC(O)=NCC=CC(=O)Cc1ccccc1,CC(=O)NCC=CC(=O)Cc1ccccc1,-14.0,-14.1
CC(O)=NCC=CC(O)=Cc1ccccc1,CC(=O)NCC=CC(=O)Cc1ccccc1,-20.1,-20.0
C=C(O)NCC=CC(O)=Cc1ccccc1,CC(=O)NCC=CC(=O)Cc1ccccc1,-32.7,-34.1
O=C(O)C1CN=C1O,O=C(O)C1CNC1=O,-16.9,-17.2
O=C(O)C1=C(O)NC1,O=C(O)C1CNC1=O,-20.4,-20.8
OC1=NCC1=C(O)O,O=C(O)C1CNC1=O,-38.6,-38.6
O=C1NCC1=C(O)O,O=C(O)C1CNC1=O,-19.1,-19.4
C=CC=C(CC#N)C(O)=C1CC1,C=CC=C(CC#N)C(=O)C1CC1,-20.6,-20.6
CP(C)(=O)C=C(O)NCBr,CP(C)(=O)CC(=O)NCBr,-12.2,-12.6
CP(C)(=O)CC(O)=NCBr,CP(C)(=O)CC(=O)NCBr,-13.7,-14.0
CC#CC=C(O)N(C)CCCl,CC#CCC(=O)N(C)CCCl,-15.1,-15.3
NC(O)=CSCBr,NC(=O)CSCBr,-18.1,-18.1
N=C(O)CSCBr,NC(=O)CSCBr,-11.0,-11.4
CSC1=CC=CCC1=O,CSc1ccccc1O,-20.7,-20.0